Deprotonation enthalpies, computed (isolated molecules, 298.15 K, from a machine-learned potential, ±0.02 eV):

C=CC(S)OC=CC:

ion formed	atom	deprotonation enthalpy (eV)
C=CC([S-])OC=CC	S	14.844

C=CC(N)C(=O)O:

ion formed	atom	deprotonation enthalpy (eV)
C=CC(N)C(=O)[O-]	O	14.666
C=C[C-](N)C(=O)O	C	15.170